Reaction energies (calculated, isolated molecules, 298.15 K, ±0.04 eV)

| reaction | reaction enthalpy (eV) | ΔG (eV) | log10 K |
| --- | --- | --- | --- |
| N#CC1COC(=O)C1c1ccc(N)cc1 + O[N+](=O)[O-] (nitric acid) ⇌ N#CC1COC(=O)C1c1ccc(N)cc1[N+](=O)[O-] + O (water) | -1.259 | -1.162 | 19.6 |
| N#CC1COC(=O)C1c1ccc(N)cc1 + ClCl (chlorine) ⇌ N#CC1COC(=O)C1c1ccc(N)c(Cl)c1 + Cl (hydrogen chloride) | -1.303 | -1.266 | 21.4 |
| N#CCC1C(=O)OCC1C=O + ClCl (chlorine) ⇌ N#CCC1C(=O)OCC1(Cl)C=O + Cl (hydrogen chloride) | -1.237 | -1.196 | 20.2 |
| N#CCC1C(=O)OCC1C=O + NO (hydroxylamine) ⇌ N#CCC1C(=O)OCC1C=NO + O (water) | -0.600 | -0.525 | 8.9 |
| N#CCC1C(=O)OCC1CCO + C (methane) ⇌ CCC1COC(=O)C1CC#N + CO (methanol) | 0.255 | 0.149 | -2.5 |
| N#CCC1C(=O)OCC1CCO + ClCl (chlorine) ⇌ N#CCC1(Cl)C(=O)OCC1CCO + Cl (hydrogen chloride) | -1.186 | -1.158 | 19.6 |
| N#CCC1COC(=O)C1 + ClCl (chlorine) ⇌ N#CCC1COC(=O)C1Cl + Cl (hydrogen chloride) | -1.093 | -1.069 | 18.1 |
| N#CCC1COC(=O)C1 + ClCl (chlorine) ⇌ N#CCC1(Cl)COC(=O)C1 + Cl (hydrogen chloride) | -1.243 | -1.207 | 20.4 |
| N#Cc1ccc(C2C(=O)OCC2CC(=O)O)cc1 + ClCl (chlorine) ⇌ N#Cc1ccc(C2C(=O)OCC2CC(=O)O)c(Cl)c1 + Cl (hydrogen chloride) | -1.225 | -1.172 | 19.8 |
| N#Cc1ccc(C2C(=O)OCC2CC(=O)O)cc1 + ClCl (chlorine) ⇌ N#Cc1ccc(C2C(=O)OCC2C(Cl)C(=O)O)cc1 + Cl (hydrogen chloride) | -1.065 | -1.020 | 17.2 |
| N#Cc1ccc(C2CCOC2=O)cc1 + ClCl (chlorine) ⇌ N#Cc1ccc(C2CCOC2=O)c(Cl)c1 + Cl (hydrogen chloride) | -1.246 | -1.210 | 20.5 |
| N#Cc1ccc(C2CCOC2=O)cc1 + O[N+](=O)[O-] (nitric acid) ⇌ N#Cc1ccc(C2CCOC2=O)c([N+](=O)[O-])c1 + O (water) | -1.120 | -1.042 | 17.6 |
| N#Cc1ccc(C2COC(=O)C2)cc1 + O (water) ⇌ NC(=O)c1ccc(C2COC(=O)C2)cc1 | -0.777 | -0.281 | 4.8 |
| N#Cc1ccc(C2COC(=O)C2)cc1 + ClCl (chlorine) ⇌ N#Cc1ccc(C2(Cl)COC(=O)C2)cc1 + Cl (hydrogen chloride) | -1.213 | -1.172 | 19.8 |
| N#Cc1ccc(C2COC(=O)C2C2CC2)cc1 + ClCl (chlorine) ⇌ N#Cc1ccc(C2COC(=O)C2C2CC2)c(Cl)c1 + Cl (hydrogen chloride) | -1.200 | -1.156 | 19.5 |
| N#Cc1ccc(C2COC(=O)C2C2CC2)cc1 + ClCl (chlorine) ⇌ N#Cc1ccc(C2COC(=O)C2C2CC2)cc1Cl + Cl (hydrogen chloride) | -1.177 | -1.142 | 19.3 |